## Effects of one substituent, computed (isolated molecules, 298.15 K, from a machine-learned potential, ±2 kJ/mol)

### Bond dissociation enthalpy

substituent: molecule, product, bond dissociation enthalpy (kJ/mol)
dimethylamino: C=CCCC(Br)N(C)C, C=C[CH]CC(Br)N(C)C + [H], 360.6
4-aminophenyl: C=CCCC(Br)c1ccc(N)cc1, C=C[CH]CC(Br)c1ccc(N)cc1 + [H], 359.6
methyl: C=CCCC(C)Br, C=C[CH]CC(C)Br + [H], 359.7
H: C=CCCCBr, C=C[CH]CCBr + [H], 362.0
acetamido: C=CCCC(Br)NC(C)=O, C=C[CH]CC(Br)NC(C)=O + [H], 362.1
2-thienyl: C=CCCC(Br)c1cccs1, C=C[CH]CC(Br)c1cccs1 + [H], 362.9
fluoro: C=CCCC(F)Br, C=C[CH]CC(F)Br + [H], 360.3

substituent: molecule, product, bond dissociation enthalpy (kJ/mol)
hydroxymethyl: CC(=O)Oc1cccc(CCO)c1, CC(=O)Oc1cccc([CH]CO)c1 + [H], 380.1
ethyl: CCCc1cccc(OC(C)=O)c1, CC[CH]c1cccc(OC(C)=O)c1 + [H], 369.1
acetyl: CC(=O)Cc1cccc(OC(C)=O)c1, CC(=O)[CH]c1cccc(OC(C)=O)c1 + [H], 352.8
hydroxy: CC(=O)Oc1cccc(CO)c1, CC(=O)Oc1cccc([CH]O)c1 + [H], 348.2
cyanomethyl: CC(=O)Oc1cccc(CCC#N)c1, CC(=O)Oc1cccc([CH]CC#N)c1 + [H], 376.9
propynyl: CC#CCc1cccc(OC(C)=O)c1, CC#C[CH]c1cccc(OC(C)=O)c1 + [H], 328.3
amino: CC(=O)Oc1cccc(CN)c1, CC(=O)Oc1cccc([CH]N)c1 + [H], 335.9
2-thienyl: CC(=O)Oc1cccc(Cc2cccs2)c1, CC(=O)Oc1cccc([CH]c2cccs2)c1 + [H], 333.7

### Deprotonation enthalpy

substituent: molecule, product, deprotonation enthalpy (kJ/mol)
trifluoromethoxy: N#CC(=O)CCC(=O)OC(F)(F)F, N#CC(=O)[CH-]CC(=O)OC(F)(F)F, 1388.6
acetyl: CC(=O)C(=O)CCC(=O)C#N, CC(=O)C(=O)C[CH-]C(=O)C#N, 1378.0
methyl: CC(=O)CCC(=O)C#N, CC(=O)C[CH-]C(=O)C#N, 1398.3
2-thienyl: N#CC(=O)CCC(=O)c1cccs1, N#CC(=O)[CH-]CC(=O)c1cccs1, 1400.2
hydroxy: N#CC(=O)CCC(=O)O, N#CC(=O)[CH-]CC(=O)O, 1416.0
H: N#CC(=O)CCC=O, N#CC(=O)[CH-]CC=O, 1396.4